Computed positions (Å), a relaxed molecule. Atoms in the order of the SMILES, hydrogens last

29
C12H15NO
C 3.36 0.10 1.57
C 2.96 1.32 1.23
C 1.95 1.61 0.16
N 1.13 0.47 -0.14
C 0.57 0.30 -1.39
C -0.49 -0.46 -1.72
C -1.32 -1.25 -0.82
C -2.69 -1.39 -1.10
C -3.52 -2.13 -0.26
C -3.00 -2.75 0.87
C -1.64 -2.65 1.14
C -0.81 -1.91 0.31
O 1.22 2.74 0.63
C 0.36 3.29 -0.34
H 4.10 -0.04 2.34
H 2.95 -0.78 1.09
H 3.37 2.19 1.71
H 2.45 1.89 -0.78
H 0.58 0.15 0.64
H 1.09 0.85 -2.17
H -0.78 -0.43 -2.77
H -3.10 -0.91 -1.97
H -4.57 -2.22 -0.50
H -3.64 -3.32 1.52
H -1.22 -3.15 2.01
H 0.25 -1.88 0.51
H 0.92 3.55 -1.25
H -0.45 2.61 -0.61
H -0.06 4.20 0.09

Bonds of each atom but hydrogen, with their lengths:
C1: C2 1.33, H15 1.08, H16 1.08
C2: C1 1.33, C3 1.50, H17 1.07
C3: C2 1.50, N4 1.44, O13 1.43, H18 1.10
N4: C3 1.44, C5 1.38, H19 1.01
C5: N4 1.38, C6 1.35, H20 1.09
C6: C5 1.35, C7 1.46, H21 1.09
C7: C6 1.46, C8 1.41, C12 1.40
C8: C7 1.41, C9 1.39, H22 1.07
C9: C8 1.39, C10 1.39, H23 1.08
C10: C9 1.39, C11 1.39, H24 1.08
C11: C10 1.39, C12 1.39, H25 1.09
C12: C7 1.40, C11 1.39, H26 1.08
O13: C3 1.43, C14 1.41
C14: O13 1.41, H27 1.10, H28 1.09, H29 1.09

Double bonds: C1=C2, C5=C6
Aromatic bonds: C7:C8, C7:C12, C8:C9, C9:C10, C10:C11, C11:C12

SMILES: C=C[C@@H](N/C=C\c1ccccc1)OC